Geometry and vibrations, calculated (gas phase, Å, at the energy minimum):

NS(=O)(=O)c1ccc2cncnc2c1, C8H7N3O2S:

21
NS(=O)(=O)c1ccc2cncnc2c1
H -2.802 2.458 -0.962
H 3.470 -0.849 1.906
O 2.173 -2.636 0.698
H 2.575 -0.905 3.335
H 1.222 -1.327 -1.167
O 0.710 -2.371 2.707
C 0.429 -0.733 0.731
N 2.557 -0.790 2.333
C -1.325 0.909 0.762
C -2.069 1.816 -1.439
H -0.995 1.096 -4.394
C -0.496 0.065 1.448
C -0.330 0.172 -1.353
H -0.543 -0.015 2.525
N -0.242 0.220 -2.711
C 0.522 -0.701 -0.634
C -1.251 0.974 -0.650
N -1.986 1.864 -2.747
S 1.482 -1.820 1.641
H -2.042 1.527 1.286
C -1.057 1.047 -3.315

Harmonic vibrations (cm^-1): 28, 74, 145, 168, 179, 205, 261, 319, 341, 391, 405, 460, 477, 500, 541, 546, 570, 598, 635, 674, 676, 796, 803, 824, 874, 916, 933, 951, 965, 986, 1010, 1086, 1090, 1105, 1162, 1196, 1213, 1264, 1278, 1337, 1390, 1412, 1420, 1435, 1478, 1517, 1589, 1606, 1626, 1665, 3153, 3186, 3195, 3214, 3221, 3539, 3656
Zero-point energy: 396.5 kJ/mol
Entropy at 298.15 K (vibrations below 60 cm^-1 counted as 60): 439.9 J/(mol K)
Rotational constants (GHz): 1.786, 0.357, 0.316

NS(=O)(=O)c1ccc2ncccc2c1, C9H8N2O2S:

22
NS(=O)(=O)c1ccc2ncccc2c1
C 1.080 0.457 0.122
C 3.443 0.835 0.033
H 1.998 2.415 0.086
O -3.621 -0.269 1.273
C -0.263 0.902 0.172
S -2.942 0.538 0.311
H -4.397 -0.432 -1.044
C -1.274 -0.018 0.221
H 4.311 1.476 0.002
H -1.841 -2.103 0.289
C 1.353 -0.932 0.117
C 0.276 -1.854 0.172
N 2.619 -1.433 0.069
H 4.607 -0.988 -0.006
C -1.015 -1.409 0.228
H -3.674 0.910 -1.760
C 3.609 -0.569 0.029
N -3.554 0.112 -1.154
H 0.515 -2.907 0.177
O -2.916 1.962 0.400
H -0.491 1.959 0.183
C 2.176 1.348 0.079

Harmonic vibrations (cm^-1): 30, 75, 144, 164, 173, 207, 261, 322, 350, 401, 404, 462, 485, 496, 535, 542, 560, 607, 622, 655, 674, 780, 781, 810, 853, 866, 908, 927, 967, 974, 991, 1002, 1047, 1092, 1102, 1139, 1165, 1192, 1218, 1261, 1278, 1354, 1382, 1410, 1416, 1457, 1496, 1533, 1590, 1615, 1639, 1666, 3166, 3186, 3199, 3202, 3212, 3217, 3539, 3655
Zero-point energy: 427.4 kJ/mol
Entropy at 298.15 K (vibrations below 60 cm^-1 counted as 60): 441.3 J/(mol K)
Rotational constants (GHz): 1.772, 0.356, 0.315

NS(=O)(=O)c1ccc2onnc2c1, C6H5N3O3S:

18
NS(=O)(=O)c1ccc2onnc2c1
H -1.883 -2.975 -0.113
C 1.662 1.323 0.768
C 0.846 -0.338 -0.813
H -3.111 -1.967 0.453
H 1.006 -1.061 -1.599
H -1.668 1.074 0.998
C 0.385 1.608 1.251
N -2.147 -2.040 0.162
C -0.417 -0.064 -0.327
N 3.250 0.370 -0.464
C 1.882 0.386 -0.230
N 3.827 1.178 0.278
C -0.651 0.894 0.681
O -1.330 -1.623 -2.157
O 2.827 1.854 1.130
O -2.899 -0.030 -1.038
S -1.796 -0.933 -0.999
H 0.217 2.345 2.021

Harmonic vibrations (cm^-1): 26, 86, 155, 177, 218, 247, 274, 341, 383, 407, 430, 462, 508, 534, 553, 595, 610, 632, 667, 724, 774, 810, 836, 888, 926, 946, 981, 982, 1086, 1091, 1156, 1190, 1239, 1267, 1314, 1373, 1420, 1451, 1494, 1504, 1591, 1639, 1654, 3207, 3229, 3231, 3540, 3656
Zero-point energy: 314.1 kJ/mol
Entropy at 298.15 K (vibrations below 60 cm^-1 counted as 60): 425.0 J/(mol K)
Rotational constants (GHz): 2.026, 0.423, 0.376

NS(=O)(=O)c1cccc(Br)c1, C6H6BrNO2S:

17
NS(=O)(=O)c1cccc(Br)c1
C 0.352 -0.662 -0.999
C -0.144 0.304 -0.130
C 0.614 0.800 0.923
C 1.899 0.306 1.116
H 0.205 1.569 1.561
H 2.506 0.685 1.926
O -1.878 2.160 0.311
C 2.415 -0.668 0.270
Br 2.339 -2.451 -1.938
H -3.208 0.254 1.176
C 1.635 -1.140 -0.780
H 3.413 -1.053 0.414
S -1.777 0.921 -0.389
H -3.342 -0.648 -0.244
N -2.726 -0.165 0.394
O -2.061 0.802 -1.782
H -0.243 -1.014 -1.828

Harmonic vibrations (cm^-1): 20, 107, 117, 165, 183, 254, 285, 299, 337, 398, 434, 462, 480, 544, 583, 616, 667, 693, 777, 802, 900, 912, 939, 1002, 1013, 1088, 1094, 1110, 1137, 1185, 1201, 1294, 1329, 1417, 1444, 1499, 1589, 1620, 1626, 3199, 3216, 3219, 3222, 3543, 3660
Zero-point energy: 309.1 kJ/mol
Entropy at 298.15 K (vibrations below 60 cm^-1 counted as 60): 429.7 J/(mol K)
Rotational constants (GHz): 1.550, 0.345, 0.299

NS(=O)(=O)c1cccc(C(=O)Nc2cn[nH]c2)c1, C10H10N4O3S:

28
NS(=O)(=O)c1cccc(C(=O)Nc2cn[nH]c2)c1
H -4.053 1.152 -1.084
H 4.309 0.228 -0.044
H 1.620 0.161 -0.325
N -2.267 -3.853 0.004
C -3.133 0.622 -0.885
O -2.594 -3.380 -2.402
H 2.100 3.316 2.003
C 0.259 1.410 0.538
O 0.047 2.421 1.187
O -0.293 -3.399 -1.418
C -3.025 -0.724 -1.216
C -0.858 0.621 -0.072
C 3.990 1.079 0.534
N 1.510 0.928 0.313
H -3.100 -4.386 -0.200
C -2.060 1.288 -0.308
C -0.748 -0.730 -0.388
S -1.688 -3.102 -1.335
H -2.128 2.331 -0.036
C -1.834 -1.388 -0.950
H -3.843 -1.255 -1.682
N 4.889 1.860 1.122
C 2.824 2.651 1.576
N 4.161 2.795 1.742
C 2.679 1.530 0.786
H 4.631 3.510 2.264
H 0.155 -1.294 -0.194
H -1.552 -4.391 0.470

Harmonic vibrations (cm^-1): 19, 32, 47, 59, 81, 116, 145, 166, 183, 222, 287, 299, 304, 351, 357, 378, 418, 436, 463, 496, 510, 520, 546, 577, 617, 641, 662, 691, 698, 725, 755, 805, 816, 830, 846, 895, 926, 932, 945, 961, 1013, 1014, 1020, 1065, 1088, 1104, 1122, 1155, 1162, 1184, 1200, 1246, 1290, 1316, 1333, 1344, 1384, 1414, 1434, 1452, 1491, 1516, 1589, 1590, 1626, 1640, 1648, 1732, 3198, 3198, 3211, 3218, 3247, 3313, 3542, 3651, 3659, 3691
Zero-point energy: 543.4 kJ/mol
Entropy at 298.15 K (vibrations below 60 cm^-1 counted as 60): 538.6 J/(mol K)
Rotational constants (GHz): 0.814, 0.174, 0.149

NS(=O)(=O)c1cccc(Cl)n1, C5H5ClN2O2S:

16
NS(=O)(=O)c1cccc(Cl)n1
C -0.126 -0.335 -0.100
C -0.281 1.634 0.989
N 1.448 -2.252 1.015
C -0.649 2.314 -0.172
H -0.511 -0.400 -2.204
S 0.163 -2.090 0.036
H -1.016 2.071 -2.268
C -0.468 0.218 -1.320
H 2.309 -1.932 0.596
C -0.740 1.584 -1.344
O -0.956 -2.637 0.722
H -0.845 3.374 -0.139
O 0.554 -2.539 -1.258
Cl -0.139 2.519 2.465
N -0.025 0.343 1.045
H 1.283 -1.871 1.937

Harmonic vibrations (cm^-1): 37, 113, 129, 180, 254, 284, 296, 339, 393, 441, 450, 459, 521, 574, 619, 645, 685, 742, 816, 824, 897, 931, 1005, 1015, 1095, 1099, 1161, 1170, 1187, 1224, 1290, 1428, 1434, 1459, 1597, 1606, 1619, 3204, 3228, 3232, 3532, 3648
Zero-point energy: 280.3 kJ/mol
Entropy at 298.15 K (vibrations below 60 cm^-1 counted as 60): 412.8 J/(mol K)
Rotational constants (GHz): 1.656, 0.545, 0.447